Computed tautomers (isolated molecules, 298.15 K, machine-learned potential, ±2 kJ/mol):

| tautomer A | tautomer B | ΔH (A to B) (kJ/mol) | ΔG (A to B) (kJ/mol) | B at equilibrium (%) |
| --- | --- | --- | --- | --- |
| COCOC(O)C(=O)CO | COCOC(=O)C(O)CO | -53.8 | -52.2 | >99 |
| COCOC(O)C(O)=CO | COCOC(=O)C(O)CO | -94.7 | -94.7 | >99 |
| COCOC(O)=C(O)CO | COCOC(=O)C(O)CO | -105.4 | -105.2 | >99 |
| COCOC(O)C(O)C=O | COCOC(=O)C(O)CO | -56.1 | -57.1 | >99 |
| C#CC1CCCC(=C(O)OC)N1 | C#CC1CCCC(C(=O)OC)N1 | -108.6 | -105.8 | >99 |
| CC1C=C(NO)C=C(SC2CCCSC2)C1=S | Cc1cc(NO)cc(SC2CCCSC2)c1S | -111.1 | -112.0 | >99 |
| COC(O)(C=C(O)O)C(F)F | COC(O)(CC(=O)O)C(F)F | -91.0 | -91.8 | >99 |
| C=C1N=CC=C(CN)N1 | Cc1nccc(CN)n1 | -94.3 | -97.2 | >99 |
| C=C1N=C(CN)C=CN1 | Cc1nccc(CN)n1 | -95.5 | -95.9 | >99 |
| CC(O)=NC=CC=CS(C)=O | CC(=O)NC=CC=CS(C)=O | -47.8 | -48.4 | >99 |
| C=C(O)NC=CC=CS(C)=O | CC(=O)NC=CC=CS(C)=O | -99.1 | -100.9 | >99 |
| CC(=O)N=CCC=CS(C)=O | CC(=O)NC=CC=CS(C)=O | -50.2 | -50.6 | >99 |
| C=C(O)N=CCC=CS(C)=O | CC(=O)NC=CC=CS(C)=O | -115.0 | -118.3 | >99 |
| C#Cc1cnc(C(=N)O)nc1 | C#Cc1cnc(C(N)=O)nc1 | -45.2 | -48.3 | >99 |
| C[Si](C)(C)c1ccccc1C=C(O)C1(O)CS1 | C[Si](C)(C)c1ccccc1CC(=O)C1(O)CS1 | -33.6 | -32.5 | >99 |